# Deprotonation enthalpies, computed (isolated molecules, 298.15 K, ±0.6 kcal/mol)

## CP(CNO)c1nnn[nH]1

ion formed	atom	deprotonation enthalpy (kcal/mol)
CP(CNO)c1nnn[n-]1	N	324.9

## CP(CNOC=NO)c1c(F)cc(Cl)c2nccnc12

ion formed	atom	deprotonation enthalpy (kcal/mol)
CP(CNOC=N[O-])c1c(F)cc(Cl)c2nccnc12	O	350.4
CP(C[N-]OC=NO)c1c(F)cc(Cl)c2nccnc12	N	353.6